Vibrations (calculated, isolated molecules, harmonic):

CN/C(=C(/C)O)[C@H]1CN[C@H](SC)C1, C9H18N2OS:

Frequencies (harmonic, cm-1): 14, 46, 92, 105, 118, 133, 145, 155, 164, 188, 231, 241, 261, 310, 339, 365, 408, 458, 464, 510, 580, 612, 653, 707, 715, 748, 795, 805, 856, 913, 926, 956, 963, 977, 988, 1027, 1030, 1062, 1073, 1108, 1116, 1132, 1158, 1181, 1188, 1234, 1248, 1263, 1289, 1302, 1314, 1330, 1339, 1350, 1370, 1404, 1430, 1438, 1460, 1468, 1472, 1483, 1496, 1498, 1501, 1505, 1524, 1530, 1748, 2960, 2992, 3012, 3045, 3048, 3056, 3085, 3089, 3096, 3107, 3120, 3126, 3132, 3154, 3163, 3545, 3557, 3645
Zero-point energy: 711 kJ/mol
Entropy at 298.15 K (vibrations below 60 cm^-1 counted as 60): 512.5 J/(mol K)
Rotational constants (GHz): 1.269, 0.360, 0.314

CN/C(=C(\C)O)[C@H]1CN[C@H](SC)C1, C9H18N2OS:

Frequencies (harmonic, cm-1): 32, 48, 72, 86, 129, 134, 146, 163, 174, 191, 216, 238, 286, 309, 336, 344, 366, 383, 450, 498, 530, 625, 656, 694, 700, 745, 762, 815, 872, 902, 933, 961, 970, 977, 981, 1004, 1028, 1054, 1062, 1092, 1098, 1142, 1155, 1176, 1191, 1220, 1247, 1259, 1262, 1274, 1294, 1313, 1352, 1358, 1372, 1382, 1424, 1445, 1461, 1477, 1488, 1490, 1493, 1494, 1500, 1516, 1528, 1544, 1758, 2986, 3013, 3038, 3041, 3057, 3065, 3072, 3085, 3104, 3112, 3123, 3125, 3126, 3146, 3149, 3526, 3539, 3846
Zero-point energy: 711 kJ/mol
Entropy at 298.15 K (vibrations below 60 cm^-1 counted as 60): 517.1 J/(mol K)
Rotational constants (GHz): 1.330, 0.367, 0.320

CN/C(=C(\C)O)[C@H]1CN[C@@H](SC)C1, C9H18N2OS:

Frequencies (harmonic, cm-1): 37, 54, 74, 114, 139, 148, 163, 176, 189, 221, 238, 249, 266, 283, 318, 336, 343, 435, 446, 497, 514, 548, 657, 690, 712, 731, 796, 825, 895, 904, 931, 968, 974, 978, 985, 1018, 1048, 1051, 1062, 1074, 1100, 1136, 1153, 1181, 1196, 1222, 1242, 1250, 1272, 1285, 1307, 1334, 1351, 1353, 1364, 1387, 1424, 1428, 1461, 1474, 1486, 1489, 1492, 1497, 1501, 1523, 1526, 1553, 1758, 2966, 2979, 2980, 3038, 3052, 3064, 3082, 3088, 3101, 3103, 3123, 3137, 3144, 3149, 3152, 3519, 3536, 3849
Zero-point energy: 711 kJ/mol
Entropy at 298.15 K (vibrations below 60 cm^-1 counted as 60): 510.0 J/(mol K)
Rotational constants (GHz): 1.298, 0.406, 0.355

C#CCSCF, C4H5FS:

Frequencies (harmonic, cm-1): 56, 113, 158, 273, 319, 402, 470, 648, 658, 720, 772, 864, 957, 987, 1025, 1210, 1262, 1278, 1360, 1467, 1483, 2176, 3073, 3074, 3125, 3144, 3464
Zero-point energy: 207 kJ/mol
Entropy at 298.15 K (vibrations below 60 cm^-1 counted as 60): 352.1 J/(mol K)
Rotational constants (GHz): 4.353, 1.913, 1.573

CO/C(C)=N/CCCl, C5H10ClNO:

Frequencies (harmonic, cm-1): 54, 67, 92, 162, 186, 203, 259, 299, 342, 475, 500, 578, 618, 689, 799, 907, 969, 1002, 1063, 1070, 1090, 1138, 1186, 1213, 1232, 1268, 1324, 1333, 1391, 1412, 1475, 1478, 1490, 1492, 1499, 1508, 1510, 1734, 3022, 3057, 3060, 3066, 3096, 3134, 3136, 3162, 3166, 3168
Zero-point energy: 396 kJ/mol
Entropy at 298.15 K (vibrations below 60 cm^-1 counted as 60): 406.8 J/(mol K)
Rotational constants (GHz): 2.639, 0.934, 0.906

CC(=O)N[C@H]1C[C@H](S)CCC1=O, C8H13NO2S:

Frequencies (harmonic, cm-1): 44, 62, 72, 90, 97, 166, 168, 190, 258, 300, 327, 346, 371, 440, 480, 515, 559, 595, 648, 652, 667, 760, 795, 849, 868, 916, 946, 980, 994, 1015, 1054, 1062, 1092, 1104, 1147, 1162, 1200, 1215, 1254, 1270, 1288, 1316, 1348, 1356, 1364, 1381, 1399, 1415, 1475, 1481, 1490, 1493, 1504, 1542, 1734, 1771, 2703, 3025, 3038, 3044, 3051, 3059, 3079, 3092, 3108, 3129, 3142, 3153, 3608
Zero-point energy: 540 kJ/mol
Entropy at 298.15 K (vibrations below 60 cm^-1 counted as 60): 473.5 J/(mol K)
Rotational constants (GHz): 1.217, 0.569, 0.427